**Interaction energies, calculated (gas phase, molecules kept rigid in the shapes that they have in contact, zero with the same shapes far apart, machine-learned potential, ±0.004 eV)**

FCN=C=S and formamide, NC=O, C···O

| distance (Å) | interaction energy (eV) |
| --- | --- |
| 2.56 | -0.128 |
| 2.76 | -0.257 |
| 2.96 | -0.286 |
| 3.16 | -0.270 |
| 3.36 | -0.238 |
| 3.66 | -0.187 |
| 3.96 | -0.144 |
| 4.46 | -0.093 |
| 4.96 | -0.062 |
| 5.96 | -0.031 |
| 6.96 | -0.018 |
| 8.96 | -0.008 |

urea, NC(N)=O and carbon disulfide, S=C=S, O···S

| distance (Å) | interaction energy (eV) |
| --- | --- |
| 2.67 | -0.046 |
| 2.87 | -0.100 |
| 3.07 | -0.113 |
| 3.27 | -0.106 |
| 3.47 | -0.093 |
| 3.77 | -0.071 |
| 4.07 | -0.052 |
| 4.57 | -0.032 |
| 5.07 | -0.019 |
| 6.07 | -0.007 |
| 7.07 | -0.004 |
| 9.07 | -0.001 |

CCCCCO and c1cnc[nH]1, O···H

| distance (Å) | interaction energy (eV) |
| --- | --- |
| 1.54 | -0.127 |
| 1.74 | -0.295 |
| 1.94 | -0.332 |
| 2.14 | -0.313 |
| 2.34 | -0.274 |
| 2.64 | -0.213 |
| 2.94 | -0.162 |
| 3.44 | -0.103 |
| 3.94 | -0.068 |
| 4.94 | -0.034 |
| 5.94 | -0.019 |
| 7.94 | -0.008 |

C=CC(=O)CCl and acetaldehyde, CC=O, C···O

| distance (Å) | interaction energy (eV) |
| --- | --- |
| 2.44 | -0.132 |
| 2.64 | -0.236 |
| 2.84 | -0.260 |
| 3.04 | -0.246 |
| 3.24 | -0.218 |
| 3.54 | -0.172 |
| 3.84 | -0.132 |
| 4.34 | -0.086 |
| 4.84 | -0.057 |
| 5.84 | -0.028 |
| 6.84 | -0.016 |
| 8.84 | -0.006 |